# Computed conformers (gas phase, atoms numbered as in the SMILES, hydrogens last, ±0.1 kcal/mol)

## NC(=O)CCCc1ccccc1

conformer: shape | ΔE (kcal/mol)
1: H13-N1-C2-O3 3°; N1-C2-C4-C5 147°; C2-C4-C5-C6 -63°; C4-C5-C6-C7 -56°; C5-C6-C7-C8 107° | 0.00
2: H13-N1-C2-O3 -179°; N1-C2-C4-C5 -148°; C2-C4-C5-C6 63°; C4-C5-C6-C7 57°; C5-C6-C7-C8 -105° | 0.01
3: H13-N1-C2-O3 157°; N1-C2-C4-C5 131°; C2-C4-C5-C6 -88°; C4-C5-C6-C7 51°; C5-C6-C7-C8 63° | 0.65
4: H13-N1-C2-O3 -7°; N1-C2-C4-C5 156°; C2-C4-C5-C6 -68°; C4-C5-C6-C7 175°; C5-C6-C7-C8 -82° | 0.77
5: H13-N1-C2-O3 -4°; N1-C2-C4-C5 93°; C2-C4-C5-C6 65°; C4-C5-C6-C7 65°; C5-C6-C7-C8 81° | 0.80

## C=C[C@@]12C[C@@H](O)CN[C@@]13SCCC[C@@H]23

1: C1-C2-C3-C4 71°; C4-C5-O6-H21 89°; hydrogen bond O6-H···N8 2.15 Å | 0.00
2: C1-C2-C3-C4 -85°; C4-C5-O6-H21 89°; hydrogen bond O6-H···N8 2.14 Å | 1.51
3: C1-C2-C3-C4 22°; C4-C5-O6-H21 54° | 1.88
4: C1-C2-C3-C4 20°; C4-C5-O6-H21 -176° | 1.93
5: C1-C2-C3-C4 71°; C4-C5-O6-H21 -52° | 2.43

## C[C@@H]1CS[C@@H](N(C(=O)c2cncnc2)C(=O)c2nnon2)C1

1: S4-C5-N6-C7 63°; C5-N6-C7-O8 45°; N6-C7-C9-C10 31°; C5-N6-C15-O16 9°; N6-C15-C17-N18 -146° | 0.00
2: S4-C5-N6-C7 -124°; C5-N6-C7-O8 -144°; N6-C7-C9-C10 -149°; C5-N6-C15-O16 16°; N6-C15-C17-N18 33° | 0.39
3: S4-C5-N6-C7 -110°; C5-N6-C7-O8 16°; N6-C7-C9-C10 36°; C5-N6-C15-O16 34°; N6-C15-C17-N18 29° | 1.07
4: S4-C5-N6-C7 -91°; C5-N6-C7-O8 -33°; N6-C7-C9-C10 151°; C5-N6-C15-O16 -14°; N6-C15-C17-N18 -32° | 1.45
5: S4-C5-N6-C7 -82°; C5-N6-C7-O8 134°; N6-C7-C9-C10 149°; C5-N6-C15-O16 -5°; N6-C15-C17-N18 144° | 1.81